Calculated tautomeric equilibria (isolated molecules, 298.15 K, ±0.5 kcal/mol):

{"tautomer_a": "C=CC1CCCc2[nH]nnc21", "tautomer_b": "C=CC1CCCc2nn[nH]c21", "delta_h_a_to_b_kcal_per_mol": -0.9, "delta_g_a_to_b_kcal_per_mol": -1.0}
{"tautomer_a": "C=CC1CCCc2[nH]nnc21", "tautomer_b": "C=CC1CCCc2n[nH]nc21", "delta_h_a_to_b_kcal_per_mol": -3.6, "delta_g_a_to_b_kcal_per_mol": -3.6}